# Reaction enthalpies from bond strengths (calculated, isolated molecules, 298.15 K, bond dissociation enthalpies in kcal/mol, ±0.7 kcal/mol)

CCC(O)(c1ccccc1)c1ccccc1C(=O)OC + hydrogen chloride (Cl) -> COC(=O)c1ccccc1Cl + CCC(O)c1ccccc1; broken C-C in CCC(O)(c1ccccc1)c1ccccc1C(=O)OC 87.0, Cl-H in hydrogen chloride (Cl) 103.0; formed C-Cl in COC(=O)c1ccccc1Cl 92.5, C-H in CCC(O)c1ccccc1 84.0; ΔH 190.0 - 176.5 = 13.5 kcal/mol